Conformers, computed (gas phase, atoms numbered as in the SMILES, hydrogens last, ±0.4 kJ/mol)

N/C(=C/c1ccccc1)c1nccnn1:

| conformer | shape | relative energy (kJ/mol) |
| --- | --- | --- |
| 1 | H16-N1-C2-C3 -27°; C2-C3-C4-C5 137°; N1-C2-C10-N11 147° | 0.0 |
| 2 | H16-N1-C2-C3 -25°; C2-C3-C4-C5 -44°; N1-C2-C10-N11 -34° | 4.5 |
| 3 | H16-N1-C2-C3 -20°; C2-C3-C4-C5 -138°; N1-C2-C10-N11 -168° | 5.8 |

N/C(=C\c1ccccc1)c1nccnn1:

| conformer | shape | relative energy (kJ/mol) |
| --- | --- | --- |
| 1 | H16-N1-C2-C3 -161°; C2-C3-C4-C5 -30°; N1-C2-C10-N11 172° | 0.0 |
| 2 | H16-N1-C2-C3 -160°; C2-C3-C4-C5 -30°; N1-C2-C10-N11 -8° | 3.4 |
| 3 | H16-N1-C2-C3 -16°; C2-C3-C4-C5 -141°; N1-C2-C10-N11 -9° | 10.3 |

C#CC[C@]1(N(C)C)[C@H]2N[C@@H]2CCC[C@]1(OCC)N(C)c1ccoc1:

| conformer | shape | relative energy (kJ/mol) |
| --- | --- | --- |
| 1 | C2-C3-C4-N5 -59°; C3-C4-N5-C6 82°; C13-C14-O15-C16 -63°; C14-O15-C16-C17 -160°; C13-C14-N18-C19 154° | 0.0 |
| 2 | C2-C3-C4-N5 100°; C3-C4-N5-C6 -54°; C13-C14-O15-C16 -168°; C14-O15-C16-C17 172°; C13-C14-N18-C19 -104° | 0.3 |
| 3 | C2-C3-C4-N5 123°; C3-C4-N5-C6 -62°; C13-C14-O15-C16 -71°; C14-O15-C16-C17 -171°; C13-C14-N18-C19 173° | 4.6 |
| 4 | C2-C3-C4-N5 153°; C3-C4-N5-C6 -66°; C13-C14-O15-C16 -65°; C14-O15-C16-C17 120°; C13-C14-N18-C19 148° | 6.3 |

C#CC[C@]1(N(C)C)[C@H]2N[C@@H]2CCC[C@@]1(OCC)N(C)c1ccoc1:

| conformer | shape | relative energy (kJ/mol) |
| --- | --- | --- |
| 1 | C2-C3-C4-N5 66°; C3-C4-N5-C6 -88°; C13-C14-O15-C16 59°; C14-O15-C16-C17 -176°; C13-C14-N18-C19 35° | 0.0 |
| 2 | C2-C3-C4-N5 -44°; C3-C4-N5-C6 -46°; C13-C14-O15-C16 63°; C14-O15-C16-C17 -179°; C13-C14-N18-C19 -6° | 19.8 |